Conformers (calculated, isolated molecules, atoms numbered as in the SMILES, hydrogens last, ±0.4 kJ/mol)

**CN(c1cncnn1)C(C)(C)CC(C)(C)[C@]1(CO)CCCCN1**

| conformer | shape | relative energy (kJ/mol) |
| --- | --- | --- |
| 1 | C1-N2-C3-C4 -15°; C1-N2-C9-C10 5°; N2-C9-C12-C13 -64°; C9-C12-C13-C14 31°; C12-C13-C16-C17 58°; C13 on C16 equatorial; C17 on C16 axial; hydrogen bond O18-H···N23 2.01 Å | 0.0 |
| 2 | C1-N2-C3-C4 4°; C1-N2-C9-C10 0°; N2-C9-C12-C13 -60°; C9-C12-C13-C14 -90°; C12-C13-C16-C17 -178°; hydrogen bond O18-H···N23 1.95 Å; hydrogen bond N23-H···N8 2.28 Å | 8.3 |
| 3 | C1-N2-C3-C4 153°; C1-N2-C9-C10 -43°; N2-C9-C12-C13 -172°; C9-C12-C13-C14 81°; C12-C13-C16-C17 81°; C13 on C16 equatorial; C17 on C16 axial | 20.6 |
| 4 | C1-N2-C3-C4 -36°; C1-N2-C9-C10 155°; N2-C9-C12-C13 -173°; C9-C12-C13-C14 78°; C12-C13-C16-C17 -43°; C13 on C16 equatorial; C17 on C16 axial | 24.2 |
| 5 | C1-N2-C3-C4 -44°; C1-N2-C9-C10 34°; N2-C9-C12-C13 -170°; C9-C12-C13-C14 176°; C12-C13-C16-C17 -157°; C13 on C16 equatorial; C17 on C16 axial; hydrogen bond O18-H···N23 1.98 Å | 26.7 |

**CN(c1cncnn1)[C@H]1CC[C@H](Br)[C@H]1Cc1ccn(CO)c1**

| conformer | shape | relative energy (kJ/mol) |
| --- | --- | --- |
| 1 | C1-N2-C3-C4 -178°; C1-N2-C9-C10 -48°; C12-C14-C15-C16 -177°; C14-C15-C16-C17 45°; C18-N19-C20-O21 -57°; hydrogen bond O21-H···N5 1.94 Å | 0.0 |
| 2 | C1-N2-C3-C4 178°; C1-N2-C9-C10 -23°; C12-C14-C15-C16 -171°; C14-C15-C16-C17 -142°; C18-N19-C20-O21 57°; hydrogen bond O21-H···N7 1.96 Å | 11.0 |
| 3 | C1-N2-C3-C4 -173°; C1-N2-C9-C10 -44°; C12-C14-C15-C16 178°; C14-C15-C16-C17 -129°; C18-N19-C20-O21 -99° | 30.0 |
| 4 | C1-N2-C3-C4 -174°; C1-N2-C9-C10 -29°; C12-C14-C15-C16 -65°; C14-C15-C16-C17 -65°; C18-N19-C20-O21 -101° | 33.3 |
| 5 | C1-N2-C3-C4 -171°; C1-N2-C9-C10 -36°; C12-C14-C15-C16 -64°; C14-C15-C16-C17 103°; C18-N19-C20-O21 102° | 35.8 |

**CN(c1cncnn1)[C@H]1CC[C@H](Br)[C@@H]1Cc1ccn(CO)c1**

| conformer | shape | relative energy (kJ/mol) |
| --- | --- | --- |
| 1 | C1-N2-C3-C4 171°; C1-N2-C9-C10 -74°; C12-C14-C15-C16 158°; C14-C15-C16-C17 -70°; C18-N19-C20-O21 -167°; hydrogen bond O21-H···N7 2.00 Å | 0.0 |
| 2 | C1-N2-C3-C4 170°; C1-N2-C9-C10 -67°; C12-C14-C15-C16 180°; C14-C15-C16-C17 116°; C18-N19-C20-O21 58° | 10.0 |
| 3 | C1-N2-C3-C4 -2°; C1-N2-C9-C10 125°; C12-C14-C15-C16 59°; C14-C15-C16-C17 67°; C18-N19-C20-O21 97° | 10.7 |
| 4 | C1-N2-C3-C4 177°; C1-N2-C9-C10 -67°; C12-C14-C15-C16 60°; C14-C15-C16-C17 75°; C18-N19-C20-O21 99° | 13.3 |
| 5 | C1-N2-C3-C4 3°; C1-N2-C9-C10 -60°; C12-C14-C15-C16 63°; C14-C15-C16-C17 -80°; C18-N19-C20-O21 99° | 15.9 |

**CN(c1cncnn1)[C@H]1CC[C@@H](Br)[C@H]1Cc1ccn(CO)c1**

| conformer | shape | relative energy (kJ/mol) |
| --- | --- | --- |
| 1 | C1-N2-C3-C4 6°; C1-N2-C9-C10 -51°; C12-C14-C15-C16 -169°; C14-C15-C16-C17 -137°; C18-N19-C20-O21 59°; hydrogen bond O21-H···N7 1.95 Å | 0.0 |
| 2 | C1-N2-C3-C4 -171°; C1-N2-C9-C10 -46°; C12-C14-C15-C16 -168°; C14-C15-C16-C17 -132°; C18-N19-C20-O21 108°; hydrogen bond O21-H···N5 1.97 Å | 1.0 |
| 3 | C1-N2-C3-C4 15°; C1-N2-C9-C10 -46°; C12-C14-C15-C16 -63°; C14-C15-C16-C17 -74°; C18-N19-C20-O21 -99° | 24.5 |
| 4 | C1-N2-C3-C4 -167°; C1-N2-C9-C10 -39°; C12-C14-C15-C16 -62°; C14-C15-C16-C17 -71°; C18-N19-C20-O21 -74° | 30.8 |
| 5 | C1-N2-C3-C4 8°; C1-N2-C9-C10 -28°; C12-C14-C15-C16 -175°; C14-C15-C16-C17 44°; C18-N19-C20-O21 -89° | 38.1 |

**CN(c1cncnn1)[C@H]1CC[C@@H](Br)[C@@H]1Cc1ccn(CO)c1**

| conformer | shape | relative energy (kJ/mol) |
| --- | --- | --- |
| 1 | C1-N2-C3-C4 -180°; C1-N2-C9-C10 -54°; C12-C14-C15-C16 -80°; C14-C15-C16-C17 54°; C18-N19-C20-O21 -59°; hydrogen bond O21-H···N5 1.92 Å | 0.0 |
| 2 | C1-N2-C3-C4 -177°; C1-N2-C9-C10 -54°; C12-C14-C15-C16 -79°; C14-C15-C16-C17 53°; C18-N19-C20-O21 -130°; hydrogen bond O21-H···N5 1.99 Å | 6.3 |
| 3 | C1-N2-C3-C4 -5°; C1-N2-C9-C10 -65°; C12-C14-C15-C16 -178°; C14-C15-C16-C17 -61°; C18-N19-C20-O21 -92° | 8.5 |
| 4 | C1-N2-C3-C4 169°; C1-N2-C9-C10 -78°; C12-C14-C15-C16 -174°; C14-C15-C16-C17 117°; C18-N19-C20-O21 111° | 11.5 |
| 5 | C1-N2-C3-C4 -1°; C1-N2-C9-C10 125°; C12-C14-C15-C16 180°; C14-C15-C16-C17 -51°; C18-N19-C20-O21 -73° | 19.2 |

**CN(c1cncnn1)c1cc[nH]n1**

| conformer | shape | relative energy (kJ/mol) |
| --- | --- | --- |
| 1 | C1-N2-C3-C4 -174°; C1-N2-C9-C10 50° | 0.0 |
| 2 | C1-N2-C3-C4 -165°; C1-N2-C9-C10 18° | 1.0 |
| 3 | C1-N2-C3-C4 -6°; C1-N2-C9-C10 -172° | 2.2 |